## Enthalpies of isomers, calculated (isolated molecules, 298.15 K, machine-learned potential, ±0.5 kcal/mol)

### C14H22F3N3O2S

isomer	enthalpy above the lowest of these (kcal/mol)
N[C@H](OC(F)(F)F)[C@H]1CC[C@@H]2C[C@](N)(C(=O)N[C@@H]3CCCS3)[C@@H]21	0.0
N[C@H](OC(F)(F)F)[C@H]1CC[C@H]2C[C@](N)(C(=O)N[C@@H]3CCCS3)[C@H]21	2.9
N[C@H](OC(F)(F)F)[C@@H]1CC[C@H]2C[C@](N)(C(=O)N[C@H]3CCCS3)[C@H]21	4.2
N[C@H](OC(F)(F)F)[C@H]1CC[C@H]2C[C@](N)(C(=O)N[C@@H]3CCCS3)[C@@H]21	20.6

### C7H3F6NO

isomer	enthalpy above the lowest of these (kcal/mol)
FC(F)(F)Oc1ccc(C(F)(F)F)cn1	0.0
FC(F)(F)Oc1cccnc1C(F)(F)F	9.3
Fc1cccnc1C(F)(F)OC(F)(F)F	14.4